## Computed tautomers (isolated molecules, 298.15 K, ±0.5 kcal/mol)

tautomer A: tautomer B | ΔH (A to B) (kcal/mol) | ΔG (A to B) (kcal/mol) | B at equilibrium (%)
C#CC1CCC(=O)C(C=C)C1: C#CC1CCC(O)=C(C=C)C1 | 4.6 | 4.7 | <1
C#CC1CCC(=O)C(C=C)C1: C#CC1CCC(=O)C(=CC)C1 | -3.2 | -3.7 | >99
C#CC1CCC(=O)C(C=C)C1: C#CC1CC=C(O)C(C=C)C1 | 9.2 | 9.3 | <1
C#CC1CCC(=O)C(C=C)C1: C#CC1CC=C(O)C(=CC)C1 | 3.7 | 3.4 | <1
C#CC1CCC(=O)C(CN)C1: C#CC1CCC(O)=C(CN)C1 | 6.3 | 6.2 | <1
C#CC1CCC(=O)C(CN)C1: C#CC1CC=C(O)C(CN)C1 | 7.9 | 8.1 | <1
C#CC1CCC(=O)C(CO)C1: C#CC1CC=C(O)C(CO)C1 | 11.2 | 11.0 | <1
C#CC1CCC(=O)C(CO)C1: C#CC1CCC(O)=C(CO)C1 | 9.4 | 8.9 | <1
C#CC1CCC(=O)C(Cl)C1: C#CC1CCC(O)=C(Cl)C1 | 5.0 | 5.0 | <1
C#CC1CCC(=O)C(Cl)C1: C#CC1CC=C(O)C(Cl)C1 | 8.1 | 8.2 | <1
C#CC1CCC(=O)C(F)C1: C#CC1CC=C(O)C(F)C1 | 7.6 | 7.6 | <1
C#CC1CCC(=O)C(F)C1: C#CC1CCC(O)=C(F)C1 | 6.7 | 6.8 | <1
C#CC1CCC(=O)C(N(C)C)C1: C#CC1CC=C(O)C(N(C)C)C1 | 6.5 | 6.8 | <1
C#CC1CCC(=O)C(N(C)C)C1: C#CC1CCC(O)=C(N(C)C)C1 | 4.1 | 3.8 | <1
C#CC1CCC(=O)C(N)C1: C#CC1CCC(O)C(=N)C1 | 4.0 | 4.7 | <1
C#CC1CCC(=O)C(N)C1: C#CC1CCC(O)=C(N)C1 | 5.5 | 5.7 | <1
C#CC1CCC(=O)C(N)C1: C#CC1C=C(N)C(O)CC1 | 9.9 | 10.1 | <1
C#CC1CCC(=O)C(N)C1: C#CC1CC=C(O)C(N)C1 | 8.4 | 8.9 | <1
C#CC1CCC(=O)C(NC(C)=O)C1: C#CC1CCC(O)=C(NC(C)=O)C1 | 6.7 | 7.2 | <1
C#CC1CCC(=O)C(NC(C)=O)C1: C#CC1CC=C(O)C(N=C(C)O)C1 | 23.5 | 24.3 | <1
C#CC1CCC(=O)C(NC(C)=O)C1: C#CC1CCC(=O)C(NC(=C)O)C1 | 25.1 | 25.9 | <1
C#CC1CCC(=O)C(NC(C)=O)C1: C#CC1CC=C(O)C(NC(C)=O)C1 | 9.4 | 9.6 | <1
C#CC1CCC(=O)C(OC(C)=O)C1: C#CC1CC=C(O)C(OC(=C)O)C1 | 36.4 | 36.9 | <1
C#CC1CCC(=O)C(OC(C)=O)C1: C#CC1CCC(=O)C(OC(=C)O)C1 | 26.1 | 27.1 | <1
C#CC1CCC(=O)C(OC(C)=O)C1: C#CC1CCC(O)=C(OC(C)=O)C1 | 9.5 | 9.0 | <1
C#CC1CCC(=O)C(S(C)(=O)=O)C1: C#CC1CC=C(O)C(S(C)(=O)=O)C1 | 7.2 | 7.4 | <1
C#CC1CCC(=O)C(S(C)(=O)=O)C1: C#CC1CCC(O)=C(S(C)(=O)=O)C1 | 1.8 | 2.4 | 2
C#CC1CCC(=O)C(S)C1: C#CC1C=C(S)C(O)CC1 | 12.8 | 12.7 | <1
C#CC1CCC(=O)C(S)C1: C#CC1CC=C(O)C(S)C1 | 8.5 | 8.7 | <1
C#CC1CCC(=O)C(S)C1: C#CC1CCC(O)C(=S)C1 | 8.4 | 8.7 | <1
C#CC1CCC(=O)C(S)C1: C#CC1CCC(O)=C(S)C1 | 4.5 | 4.6 | <1
C#CC1CCC(=O)C(SC)C1: C#CC1CC=C(O)C(SC)C1 | 8.1 | 8.5 | <1
C#CC1CCC(=O)C(SC)C1: C#CC1CCC(O)=C(SC)C1 | 4.3 | 4.6 | <1